**Calculated proton affinities of COC(CC#N)(Cc1ccc(C#N)cc1)OC (isolated molecules, 298.15 K, machine-learned potential, ±0.03 eV)**

| ion formed | atom | proton affinity (eV) |
| --- | --- | --- |
| COC(CC#N)(Cc1ccc(C#[NH+])cc1)OC | N | 8.557 |
| COC(CC#[NH+])(Cc1ccc(C#N)cc1)OC | N | 8.425 |
| COC(CC#N)(Cc1ccc(C#N)cc1)[OH+]C | O | 8.151 |